Calculated conformers (gas phase, atoms numbered as in the SMILES, hydrogens last, machine-learned potential, ±0.4 kJ/mol)

**Nc1ccc(F)c(S[C@]23CCCN[C@H]2C[C@@H]2CCNCC[C@@H]23)c1**

| conformer | shape | relative energy (kJ/mol) |
| --- | --- | --- |
| 1 | H24-N1-C2-C3 28°; C5-C7-S8-C9 91°; C7-S8-C9-C10 63°; S8 on C9 equatorial; C22 on C9 axial; C15 on C14 equatorial | 0.0 |
| 2 | H24-N1-C2-C3 -28°; C5-C7-S8-C9 91°; C7-S8-C9-C10 64°; S8 on C9 equatorial; C22 on C9 axial; C15 on C14 equatorial | 8.6 |
| 3 | H24-N1-C2-C3 29°; C5-C7-S8-C9 -91°; C7-S8-C9-C10 65°; S8 on C9 equatorial; C22 on C9 axial; C15 on C14 equatorial | 9.1 |
| 4 | H24-N1-C2-C3 -158°; C5-C7-S8-C9 -114°; C7-S8-C9-C10 -50°; S8 on C9 equatorial; C22 on C9 axial; C15 on C14 equatorial | 9.7 |
| 5 | H24-N1-C2-C3 -157°; C5-C7-S8-C9 114°; C7-S8-C9-C10 -49°; S8 on C9 axial; C22 on C9 equatorial; C15 on C14 axial | 12.7 |

**C#C[C@H]1SC[C@@]1(SC[Si](C)(C)C)C(=O)O[C@H]1CC[C@H](CC)C1**

| conformer | shape | relative energy (kJ/mol) |
| --- | --- | --- |
| 1 | C5-C6-S7-C8 -165°; C6-S7-C8-Si9 -161°; S7-C8-Si9-C10 68°; C5-C6-C13-O14 154°; C6-C13-O15-C16 -171° | 0.0 |
| 2 | C5-C6-S7-C8 60°; C6-S7-C8-Si9 177°; S7-C8-Si9-C10 180°; C5-C6-C13-O14 -28°; C6-C13-O15-C16 176° | 2.3 |
| 3 | C5-C6-S7-C8 73°; C6-S7-C8-Si9 175°; S7-C8-Si9-C10 55°; C5-C6-C13-O14 -12°; C6-C13-O15-C16 180° | 3.6 |
| 4 | C5-C6-S7-C8 -156°; C6-S7-C8-Si9 -162°; S7-C8-Si9-C10 70°; C5-C6-C13-O14 -16°; C6-C13-O15-C16 177° | 7.1 |

**C#C[C@H]1SC[C@@]1(SC[Si](C)(C)C)C(=O)O[C@H]1CC[C@@H](CC)C1**

| conformer | shape | relative energy (kJ/mol) |
| --- | --- | --- |
| 1 | C5-C6-S7-C8 -158°; C6-S7-C8-Si9 -171°; S7-C8-Si9-C10 68°; C5-C6-C13-O14 -9°; C6-C13-O15-C16 -179° | 0.0 |
| 2 | C5-C6-S7-C8 -169°; C6-S7-C8-Si9 175°; S7-C8-Si9-C10 55°; C5-C6-C13-O14 164°; C6-C13-O15-C16 180° | 1.6 |
| 3 | C5-C6-S7-C8 -156°; C6-S7-C8-Si9 -156°; S7-C8-Si9-C10 -173°; C5-C6-C13-O14 -21°; C6-C13-O15-C16 173° | 2.6 |
| 4 | C5-C6-S7-C8 -168°; C6-S7-C8-Si9 163°; S7-C8-Si9-C10 -71°; C5-C6-C13-O14 -13°; C6-C13-O15-C16 -178° | 7.7 |

**C=C(C)[C@H]1C[C@@H]1OC**

| conformer | shape | relative energy (kJ/mol) |
| --- | --- | --- |
| 1 | C1-C2-C4-C5 15°; C5-C6-O7-C8 -152° | 0.0 |
| 2 | C1-C2-C4-C5 18°; C5-C6-O7-C8 82° | 1.5 |
| 3 | C1-C2-C4-C5 -97°; C5-C6-O7-C8 -152° | 3.7 |
| 4 | C1-C2-C4-C5 -97°; C5-C6-O7-C8 83° | 4.2 |

**C[C@H](c1cnccn1)[C@H]1CCC[C@H]2COCC[C@H]21**

| conformer | shape | relative energy (kJ/mol) |
| --- | --- | --- |
| 1 | C1-C2-C3-C4 114°; C1-C2-C9-C10 -179°; C2 on C9 equatorial; C14 on C13 equatorial; C17 on C18 axial; C12 on C13 axial; C9 on C18 equatorial | 0.0 |
| 2 | C1-C2-C3-C4 -61°; C1-C2-C9-C10 -180°; C2 on C9 equatorial; C14 on C13 equatorial; C17 on C18 axial; C12 on C13 axial; C9 on C18 equatorial | 4.4 |
| 3 | C1-C2-C3-C4 147°; C1-C2-C9-C10 -49°; C2 on C9 equatorial; C14 on C13 equatorial; C17 on C18 axial; C12 on C13 axial; C9 on C18 equatorial | 11.6 |
| 4 | C1-C2-C3-C4 114°; C1-C2-C9-C10 179° | 24.2 |
| 5 | C1-C2-C3-C4 -61°; C1-C2-C9-C10 179° | 28.3 |

**C[C@H](c1cnccn1)[C@H]1CCC[C@@H]2COCC[C@@H]21**

| conformer | shape | relative energy (kJ/mol) |
| --- | --- | --- |
| 1 | C1-C2-C3-C4 130°; C1-C2-C9-C10 59°; C2 on C9 equatorial; C14 on C13 axial; C17 on C18 equatorial; C12 on C13 equatorial; C9 on C18 axial | 0.0 |
| 2 | C1-C2-C3-C4 155°; C1-C2-C9-C10 -65° | 10.0 |
| 3 | C1-C2-C3-C4 132°; C1-C2-C9-C10 67° | 13.6 |
| 4 | C1-C2-C3-C4 106°; C1-C2-C9-C10 -174°; C2 on C9 equatorial; C14 on C13 axial; C17 on C18 equatorial; C12 on C13 equatorial; C9 on C18 axial | 14.9 |
| 5 | C1-C2-C3-C4 -64°; C1-C2-C9-C10 179° | 15.7 |